**Computed geometry (gas phase, Å, at the energy minimum)**

30
C12H13N3OS
N -1.3659 -2.6403 -3.3883
C -0.0428 -0.3984 0.4021
C 0.2022 0.8927 1.1627
H -1.8956 1.2195 1.5636
H -2.0888 -4.3890 -2.5198
O -0.5670 0.8240 -1.6561
H 3.0454 1.0787 -0.0284
H -0.5128 -1.1014 1.0966
C -0.8889 1.5989 1.6766
C 1.4695 1.4325 1.3987
N 0.5122 3.3270 2.5651
H -1.9952 0.2066 -0.3024
H 2.5284 3.0665 2.2942
C -1.0548 -0.1421 -0.7359
H -2.0822 -2.9607 -0.1781
H 3.5495 1.0265 1.6584
C -0.6933 2.7923 2.3536
C -1.7900 -2.6307 -1.1592
C 1.5508 2.6393 2.0987
S 2.5979 -1.0329 0.9799
C 1.2137 -1.0520 -0.1678
H -1.5376 3.3425 2.7476
N -1.0873 -1.4424 -2.8478
C -1.7932 -3.3666 -2.3605
C -1.3254 -1.3834 -1.5225
H -0.4744 1.6581 -1.1882
C 2.7462 0.7615 0.9728
H 1.0090 -2.0919 -0.4128
H -0.7501 -0.6882 -3.4180
H 1.5205 -0.5466 -1.0848

Structure: O[C@@H](c1ccn[nH]1)[C@H]1CSCc2cnccc21

46
C19H23BrN2O
H 3.3134 -1.2763 0.7885
C -0.9372 -3.4922 1.3746
H -2.2720 0.9671 1.7877
H -1.7502 -3.1914 3.3431
H 0.3296 1.0052 1.2973
H 2.0937 2.3373 -0.1806
C 2.2971 -0.9046 0.6053
H -2.4440 3.3915 -2.8333
C 3.2724 0.7064 -0.9978
C -4.2120 0.8854 -1.7939
N 1.9649 0.2026 1.5056
C -1.4675 -2.7316 2.4069
H -1.1280 -0.4346 -1.8331
N -3.8379 1.9080 -2.5708
C 2.2411 -0.4103 -0.8402
C 2.9840 1.2554 1.4390
H 3.9738 0.8620 1.7081
C -3.5192 0.4804 -0.6627
H -5.1105 0.3635 -2.0972
H -2.0852 -0.7736 3.0089
O -0.4516 1.5696 1.1125
H -3.8700 -0.3662 -0.0865
C -2.7354 2.5620 -2.2013
C -0.5824 -2.8721 0.1831
C -2.3618 1.1638 -0.2950
C 3.0301 1.8183 0.0272
C -0.7392 -1.4978 -0.0207
H 1.6018 -1.7210 0.7727
C -1.5979 0.7590 0.9487
C 0.8761 0.0483 -1.3489
C -1.6527 -1.3685 2.2142
C -0.2904 -0.9434 -1.3532
H -0.0309 -1.7864 -1.9939
C -1.9725 2.2376 -1.0832
C -1.3082 -0.7331 1.0181
H -0.7983 -4.5576 1.4915
H 1.9062 -0.1579 2.4503
H 0.5930 0.9281 -0.7738
H 3.8312 2.5545 -0.0448
H 4.2665 0.2831 -0.8387
H -1.0909 2.8060 -0.8281
H 1.0208 0.3831 -2.3787
H 3.2431 1.0999 -2.0141
H -0.1551 -3.4636 -0.6167
Br 2.8399 -1.9311 -1.9490
H 2.7222 2.0353 2.1527

Structure: O[C@@H](c1ccncc1)c1ccccc1CC[C@@]1(Br)CCCNC1

24
C11H10N2O
C 2.2051 0.3591 -0.9234
H -3.8423 -0.7019 1.9890
H -0.0617 -2.1349 -0.7347
C -0.7363 0.2181 1.0225
C -1.7324 -0.5613 1.5934
H 0.7896 -2.4614 -3.0318
N -3.4185 1.0393 0.9871
O 1.5321 0.7698 1.6559
H 2.6467 1.1672 -0.3618
H 3.3704 0.7083 -2.6932
H -1.4960 -1.5031 2.0708
C 0.7060 -1.4801 -1.1259
H 1.1510 0.9838 2.5100
N 2.1189 -0.8931 -2.9786
C 1.1801 -1.6616 -2.4164
C -1.1103 1.4226 0.4313
C -3.0496 -0.1107 1.5489
H -2.7661 2.7137 -0.0120
C 0.7132 -0.2126 1.0448
C -2.4489 1.7839 0.4414
C 1.2280 -0.4453 -0.3547
C 2.6095 0.0940 -2.2288
H -0.3707 2.0631 -0.0289
H 0.7822 -1.1570 1.5950

Structure: OC(c1ccncc1)c1ccncc1